Bond lengths and angles (calculated, gas phase, atoms numbered as in the SMILES, hydrogens last):

C#Cc1cc([C@H](O)[C@H]2CC[C@H]3CCCC[C@@H]32)ccc1C:

bond	length (Å)
C1#C2	1.208
C2-C3	1.431
C3:C4	1.399
C4:C5	1.388
C5-C6	1.507
C6-O7	1.425
C6-C8	1.523
C8-C9	1.554
C9-C10	1.537
C10-C11	1.520
C11-C12	1.516
C12-C13	1.530
C13-C14	1.529
C14-C15	1.530
C15-C16	1.521
C5:C17	1.394
C17:C18	1.389
C18:C19	1.393
C19-C20	1.499
C19:C3	1.404
C16-C8	1.538
C16-C11	1.528

angle	value (degrees)
C1-C2-C3	179.4
C2-C3-C4	119.6
C2-C3-C19	120.1
C4-C3-C19	120.3
C3-C4-C5	121.0
C4-C5-C6	120.7
C4-C5-C17	118.7
C6-C5-C17	120.6
C5-C6-O7	111.6
C5-C6-C8	112.6
O7-C6-C8	106.3
C6-C8-C9	111.5
C6-C8-C16	113.4
C9-C8-C16	105.0

C#Cc1cc([C@H](O)[C@H]2CC[C@@H]3CCCC[C@@H]32)ccc1C:

bond	length (Å)
C1#C2	1.208
C2-C3	1.431
C3:C4	1.399
C4:C5	1.388
C5-C6	1.509
C6-O7	1.425
C6-C8	1.522
C8-C9	1.548
C9-C10	1.530
C10-C11	1.527
C11-C12	1.526
C12-C13	1.525
C13-C14	1.524
C14-C15	1.522
C15-C16	1.529
C5:C17	1.395
C17:C18	1.389
C18:C19	1.394
C19-C20	1.499
C19:C3	1.404
C16-C8	1.546
C16-C11	1.539

angle	value (degrees)
C1-C2-C3	179.8
C2-C3-C4	119.5
C2-C3-C19	120.2
C4-C3-C19	120.3
C3-C4-C5	121.1
C4-C5-C6	120.9
C4-C5-C17	118.6
C6-C5-C17	120.5
C5-C6-O7	111.3
C5-C6-C8	112.4
O7-C6-C8	106.3
C6-C8-C9	111.9
C6-C8-C16	113.0
C9-C8-C16	105.8

c1ccc2cc(NCc3ccc4c(c3)CCCNCC4)ccc2c1:

bond	length (Å)
C1:C2	1.414
C2:C3	1.370
C3:C4	1.420
C4:C5	1.410
C5:C6	1.381
C6-N7	1.391
N7-C8	1.447
C8-C9	1.514
C9:C10	1.389
C10:C11	1.390
C11:C12	1.395
C12:C13	1.404
C13:C14	1.394
C13-C15	1.503
C15-C16	1.532
C16-C17	1.526
C17-N18	1.458
N18-C19	1.451
C19-C20	1.539
C6:C21	1.420
C21:C22	1.371
C22:C23	1.414
C23:C24	1.416
C24:C1	1.371
C23:C4	1.420
C14:C9	1.392
C20-C12	1.506

angle	value (degrees)
C2-C1-C24	119.9
C1-C2-C3	120.5
C2-C3-C4	120.8
C3-C4-C5	121.9
C3-C4-C23	118.6
C5-C4-C23	119.5
C4-C5-C6	121.4
C5-C6-N7	120.3
C5-C6-C21	119.0
N7-C6-C21	120.7
C6-N7-C8	121.0
N7-C8-C9	113.9
C8-C9-C10	121.9
C8-C9-C14	119.5

C[S@](=O)/C=C(/Br)C1CC1:

bond	length (Å)
C1-S2	1.796
S2=O3	1.483
S2-C4	1.781
C4=C5	1.333
C5-Br6	1.905
C5-C7	1.477
C7-C8	1.507
C8-C9	1.499
C9-C7	1.505

angle	value (degrees)
C1-S2-O3	106.3
C1-S2-C4	94.6
O3-S2-C4	107.3
S2-C4-C5	121.1
C4-C5-Br6	117.5
C4-C5-C7	128.3
Br6-C5-C7	114.3
C5-C7-C8	120.7
C5-C7-C9	118.9
C8-C7-C9	59.7
C7-C8-C9	60.1
C8-C9-C7	60.2

CC(=O)c1nc(S(C)(=O)=O)c[nH]1:

bond	length (Å)
C1-C2	1.496
C2=O3	1.216
C2-C4	1.477
C4:N5	1.317
N5:C6	1.366
C6-S7	1.749
S7-C8	1.762
S7=O9	1.434
S7=O10	1.429
C6:C11	1.375
C11:N12	1.358
N12:C4	1.362

angle	value (degrees)
C1-C2-O3	124.3
C1-C2-C4	117.2
O3-C2-C4	118.5
C2-C4-N5	127.6
C2-C4-N12	120.6
N5-C4-N12	111.8
C4-N5-C6	104.4
N5-C6-S7	123.3
N5-C6-C11	111.4
S7-C6-C11	125.3
C6-S7-C8	102.9
C6-S7-O9	105.8
C6-S7-O10	109.2
C8-S7-O9	109.1

CC(=O)OCNC(=O)C[N+](=O)[O-]:

bond	length (Å)
C1-C2	1.496
C2=O3	1.205
C2-O4	1.351
O4-C5	1.433
C5-N6	1.427
N6-C7	1.354
C7=O8	1.213
C7-C9	1.528
C9-N10	1.491
N10=O11	1.226
N10-O12	1.217

angle	value (degrees)
C1-C2-O3	125.9
C1-C2-O4	111.4
O3-C2-O4	122.7
C2-O4-C5	113.9
O4-C5-N6	112.2
C5-N6-C7	121.1
N6-C7-O8	124.9
N6-C7-C9	116.5
O8-C7-C9	118.5
C7-C9-N10	113.9
C9-N10-O11	117.1
C9-N10-O12	117.6
O11-N10-O12	125.3